Calculated conformers (gas phase, atoms numbered as in the SMILES, hydrogens last, machine-learned potential, ±0.1 kcal/mol)

CS(=O)(=O)c1nc(C(N)=O)ncc1CN1CCC[C@H]2CSCC[C@H]21:

conformer,shape,energy above the lowest (kcal/mol)
1,C1-S2-C5-N6 -3°; N6-C7-C8-N9 179°; C7-C8-N9-H28 179°; C12-C13-C14-N15 -34°; C13-C14-N15-C16 165°,0.00
2,C1-S2-C5-N6 -27°; N6-C7-C8-N9 -177°; C7-C8-N9-H28 -178°; C12-C13-C14-N15 -124°; C13-C14-N15-C16 73°,0.61
3,C1-S2-C5-N6 -2°; N6-C7-C8-N9 -180°; C7-C8-N9-H28 180°; C12-C13-C14-N15 -45°; C13-C14-N15-C16 -73°,1.49
4,C1-S2-C5-N6 -25°; N6-C7-C8-N9 -177°; C7-C8-N9-H28 -3°; C12-C13-C14-N15 -130°; C13-C14-N15-C16 -151°,1.96
5,C1-S2-C5-N6 -3°; N6-C7-C8-N9 179°; C7-C8-N9-H28 179°; C12-C13-C14-N15 -50°; C13-C14-N15-C16 -68°,2.05

FC(F)(F)O/N=C(/Cl)c1nsc(Cl)n1:

conformer,shape,energy above the lowest (kcal/mol)
1,F1-C2-O5-N6 180°; C2-O5-N6-C7 177°; N6-C7-C9-N10 57°,0.00
2,F1-C2-O5-N6 -61°; C2-O5-N6-C7 -180°; N6-C7-C9-N10 180°,0.89

N#C/C=C/[C@H](O)F:

conformer,shape,energy above the lowest (kcal/mol)
1,C3-C4-C5-O6 -10°; C4-C5-O6-H11 171°,0.00
2,C3-C4-C5-O6 126°; C4-C5-O6-H11 170°,0.21
3,C3-C4-C5-O6 -129°; C4-C5-O6-H11 174°,0.64

N#C/C=C\[C@H](O)F:

conformer,shape,energy above the lowest (kcal/mol)
1,C3-C4-C5-O6 -125°; C4-C5-O6-H11 171°,0.00
2,C3-C4-C5-O6 2°; C4-C5-O6-H11 -123°,5.08

CC(=O)O[C@H](Cc1cccs1)N=O:

conformer,shape,energy above the lowest (kcal/mol)
1,C1-C2-O4-C5 -176°; C2-O4-C5-C6 -161°; O4-C5-C6-C7 69°; C5-C6-C7-C8 109°; O4-C5-N12-O13 -6°,0.00
2,C1-C2-O4-C5 -172°; C2-O4-C5-C6 -164°; O4-C5-C6-C7 -60°; C5-C6-C7-C8 81°; O4-C5-N12-O13 -6°,0.89
3,C1-C2-O4-C5 -173°; C2-O4-C5-C6 -163°; O4-C5-C6-C7 171°; C5-C6-C7-C8 -81°; O4-C5-N12-O13 -8°,1.74
4,C1-C2-O4-C5 180°; C2-O4-C5-C6 -82°; O4-C5-C6-C7 -55°; C5-C6-C7-C8 -87°; O4-C5-N12-O13 -4°,2.37
5,C1-C2-O4-C5 -179°; C2-O4-C5-C6 -89°; O4-C5-C6-C7 169°; C5-C6-C7-C8 96°; O4-C5-N12-O13 -10°,3.57

CC[C@H](C)C(=O)c1c(S)nnnc1C(=O)CC(N)=O:

conformer,shape,energy above the lowest (kcal/mol)
1,C1-C2-C3-C4 -173°; C2-C3-C5-O6 22°; C3-C5-C7-C8 -117°; C7-C8-S9-H29 170°; N12-C13-C14-O15 -154°,0.00
2,C1-C2-C3-C4 53°; C2-C3-C5-O6 91°; C3-C5-C7-C8 118°; C7-C8-S9-H29 -170°; N12-C13-C14-O15 156°,0.18
3,C1-C2-C3-C4 -65°; C2-C3-C5-O6 35°; C3-C5-C7-C8 -116°; C7-C8-S9-H29 -15°; N12-C13-C14-O15 -159°,0.36
4,C1-C2-C3-C4 -166°; C2-C3-C5-O6 8°; C3-C5-C7-C8 87°; C7-C8-S9-H29 -176°; N12-C13-C14-O15 169°,2.34
5,C1-C2-C3-C4 -66°; C2-C3-C5-O6 93°; C3-C5-C7-C8 112°; C7-C8-S9-H29 -171°; N12-C13-C14-O15 170°; hydrogen bond N18-H···O15 1.99 Å,2.77